Bonds broken and formed, calculated (gas phase, 298.15 K, bond dissociation enthalpies in kJ/mol, from a machine-learned potential, ±2 kJ/mol)

OC1CCC(F)CC1 + CCl (chloromethane) -> C (methane) + OC1CCC(F)(Cl)CC1; broken H-C in OC1CCC(F)CC1 413.5, C-Cl in CCl (chloromethane) 349.7; formed H-C in C (methane) 438.0, C-Cl in OC1CCC(F)(Cl)CC1 364.3; ΔH 763.2 - 802.3 = -39.1 kJ/mol

OCC1CCC(O)CC1 + Cl (hydrogen chloride) -> OCC1CCC(O)C(Cl)C1 + [H][H] (hydrogen); broken C-H in OCC1CCC(O)CC1 417.4, Cl-H in Cl (hydrogen chloride) 431.1; formed C-Cl in OCC1CCC(O)C(Cl)C1 363.6, H-H in [H][H] (hydrogen) 435.4; ΔH 848.5 - 799.0 = 49.5 kJ/mol